Geometry and vibrations (calculated, isolated molecules, Å, at the energy minimum)

**O=S(=O)(Nc1nccnn1)[C@@H]1CCCC[C@H]1CO[C@@H]1CC[C@H]2S[C@@H]12, C15H22N4O3S2**

46
O=S(=O)(Nc1nccnn1)[C@@H]1CCCC[C@H]1CO[C@@H]1CC[C@H]2S[C@@H]12 C15H22N4O3S2
O 0.581 2.804 0.423
S -0.466 2.385 -0.450
O -1.277 3.329 -1.136
N 0.311 1.448 -1.572
C -0.282 0.719 -2.580
N -1.561 0.936 -2.898
C -1.993 0.216 -3.921
C -1.163 -0.696 -4.565
N 0.083 -0.903 -4.148
N 0.541 -0.185 -3.136
C -1.538 1.270 0.450
C -2.414 2.166 1.337
C -3.416 1.343 2.132
C -2.694 0.307 2.978
C -1.820 -0.580 2.106
C -0.794 0.197 1.266
C -0.007 -0.835 0.456
O 1.319 -0.408 0.186
C 2.152 -1.485 -0.263
C 2.763 -2.224 0.931
C 3.977 -1.371 1.329
C 4.445 -0.758 0.026
S 4.711 -1.928 -1.345
C 3.329 -0.830 -0.949
H 1.115 0.983 -1.156
H -3.023 0.354 -4.222
H -1.493 -1.290 -5.403
H -2.160 0.801 -0.319
H -1.766 2.716 2.024
H -2.920 2.897 0.710
H -4.104 0.841 1.446
H -4.015 2.004 2.758
H -2.069 0.816 3.717
H -3.407 -0.307 3.530
H -2.457 -1.162 1.430
H -1.281 -1.300 2.725
H -0.092 0.703 1.935
H 0.035 -1.762 1.036
H -0.522 -1.070 -0.486
H 1.581 -2.129 -0.935
H 3.077 -3.220 0.627
H 2.044 -2.327 1.742
H 3.671 -0.559 1.991
H 4.751 -1.949 1.830
H 5.112 0.091 0.034
H 3.136 -0.048 -1.670

Harmonic vibrations (cm^-1): 21, 25, 33, 41, 52, 56, 79, 120, 127, 146, 164, 178, 195, 215, 246, 251, 265, 283, 301, 322, 324, 334, 358, 388, 421, 429, 443, 458, 501, 535, 545, 566, 579, 600, 633, 655, 667, 729, 752, 762, 772, 815, 821, 826, 866, 870, 874, 885, 897, 911, 932, 935, 953, 958, 973, 986, 998, 999, 1007, 1030, 1036, 1059, 1066, 1080, 1082, 1095, 1107, 1110, 1115, 1127, 1136, 1151, 1160, 1173, 1192, 1200, 1215, 1233, 1247, 1254, 1297, 1299, 1303, 1305, 1319, 1320, 1337, 1342, 1348, 1357, 1371, 1373, 1379, 1381, 1390, 1394, 1401, 1418, 1444, 1474, 1476, 1488, 1493, 1493, 1499, 1509, 1510, 1522, 1577, 1602, 2973, 3004, 3022, 3029, 3033, 3036, 3042, 3050, 3054, 3055, 3073, 3082, 3083, 3088, 3112, 3116, 3132, 3182, 3189, 3198, 3219, 3462
Zero-point energy: 236.7 kcal/mol
Entropy at 298.15 K (vibrations below 60 cm^-1 counted as 60): 645.4 J/(mol K)
Rotational constants (GHz): 0.267, 0.166, 0.127

**C[Si](C)(C[N+](=O)[O-])C1CCCC1, C8H17NO2Si**

29
C[Si](C)(C[N+](=O)[O-])C1CCCC1 C8H17NO2Si
C 2.060 -1.667 0.659
Si 0.617 -1.133 -0.386
C -0.143 -2.577 -1.290
C 1.270 0.003 -1.780
N 1.740 1.305 -1.265
O 2.854 1.345 -0.761
O 0.971 2.255 -1.327
C -0.655 -0.223 0.630
C -0.100 0.921 1.532
C -1.099 2.088 1.394
C -2.363 1.462 0.806
C -1.806 0.424 -0.167
H 1.721 -2.297 1.482
H 2.577 -0.805 1.082
H 2.784 -2.237 0.075
H -0.974 -2.258 -1.920
H 0.587 -3.085 -1.921
H -0.529 -3.307 -0.577
H 0.495 0.214 -2.511
H 2.126 -0.471 -2.256
H -1.104 -0.977 1.287
H 0.902 1.244 1.246
H -0.030 0.576 2.563
H -1.276 2.595 2.341
H -0.702 2.822 0.693
H -3.015 2.191 0.329
H -2.935 0.956 1.587
H -2.547 -0.306 -0.493
H -1.426 0.939 -1.053

Harmonic vibrations (cm^-1): 43, 61, 77, 90, 104, 123, 142, 155, 163, 185, 194, 210, 259, 301, 353, 471, 482, 565, 580, 667, 694, 713, 718, 729, 761, 770, 821, 837, 856, 871, 880, 913, 924, 947, 950, 964, 1028, 1047, 1074, 1126, 1197, 1198, 1223, 1238, 1264, 1278, 1292, 1297, 1298, 1331, 1338, 1355, 1360, 1407, 1451, 1458, 1462, 1468, 1472, 1492, 1495, 1504, 1523, 1592, 2994, 3028, 3030, 3032, 3036, 3053, 3061, 3086, 3089, 3091, 3100, 3110, 3112, 3115, 3116, 3123, 3161
Zero-point energy: 154.6 kcal/mol
Entropy at 298.15 K (vibrations below 60 cm^-1 counted as 60): 506.3 J/(mol K)
Rotational constants (GHz): 0.927, 0.737, 0.547

**CN(CP(C)C)C(=O)Cc1ccc(C#N)cc1, C13H17N2OP**

34
CN(CP(C)C)C(=O)Cc1ccc(C#N)cc1 C13H17N2OP
C 1.792 0.759 -1.402
N 0.345 0.815 -1.519
C -0.251 0.119 -2.647
P -0.276 -1.719 -2.380
C -1.603 -1.800 -1.118
C -1.237 -2.159 -3.882
C -0.461 1.524 -0.688
O -1.679 1.550 -0.813
C 0.199 2.265 0.464
C 0.365 1.358 1.660
C -0.718 0.603 2.120
C -0.580 -0.230 3.219
C 0.650 -0.318 3.875
C 0.797 -1.179 5.012
N 0.917 -1.875 5.931
C 1.736 0.432 3.426
C 1.586 1.264 2.324
H 2.271 1.585 -1.932
H 2.130 -0.179 -1.837
H 2.102 0.766 -0.362
H -1.262 0.500 -2.780
H 0.332 0.334 -3.547
H -1.866 -2.844 -0.947
H -1.233 -1.389 -0.179
H -2.489 -1.241 -1.418
H -0.623 -2.012 -4.770
H -2.146 -1.562 -3.971
H -1.510 -3.212 -3.836
H 1.159 2.695 0.185
H -0.480 3.079 0.711
H -1.667 0.673 1.606
H -1.418 -0.812 3.575
H 2.685 0.361 3.937
H 2.429 1.849 1.981

Harmonic vibrations (cm^-1): 22, 29, 40, 64, 71, 83, 111, 123, 142, 157, 181, 199, 203, 224, 244, 277, 286, 308, 366, 408, 410, 419, 461, 496, 548, 555, 593, 656, 665, 681, 715, 724, 736, 756, 804, 812, 836, 839, 862, 879, 900, 948, 958, 969, 978, 1003, 1026, 1042, 1120, 1131, 1148, 1167, 1199, 1217, 1227, 1247, 1295, 1300, 1317, 1318, 1330, 1335, 1355, 1440, 1448, 1450, 1462, 1467, 1476, 1479, 1485, 1491, 1519, 1530, 1546, 1610, 1659, 1707, 2281, 3025, 3026, 3028, 3031, 3073, 3112, 3114, 3116, 3123, 3124, 3126, 3127, 3152, 3177, 3187, 3209, 3210
Zero-point energy: 173.7 kcal/mol
Entropy at 298.15 K (vibrations below 60 cm^-1 counted as 60): 584.1 J/(mol K)
Rotational constants (GHz): 0.702, 0.222, 0.196

**CS[C@@H]1CC[C@@H](NC(C)=O)C[C@@H]1C(C)=O, C11H19NO2S**

34
CS[C@@H]1CC[C@@H](NC(C)=O)C[C@@H]1C(C)=O C11H19NO2S
C 3.912 -1.558 -0.784
S 2.355 -2.459 -0.868
C 1.300 -1.348 0.106
C 0.034 -2.100 0.507
C -0.877 -1.215 1.353
C -1.218 0.085 0.640
N -2.044 0.905 1.511
C -2.762 1.957 1.042
C -3.582 2.703 2.067
O -2.750 2.279 -0.134
C 0.053 0.831 0.241
C 0.998 -0.027 -0.614
C 0.429 -0.249 -2.013
C 1.211 0.344 -3.152
O -0.603 -0.858 -2.195
H 4.203 -1.391 0.251
H 3.862 -0.606 -1.310
H 4.663 -2.181 -1.265
H 1.858 -1.103 1.016
H 0.317 -2.991 1.069
H -0.496 -2.423 -0.388
H -1.794 -1.752 1.600
H -0.373 -0.976 2.298
H -1.796 -0.129 -0.258
H -2.065 0.700 2.493
H -4.627 2.658 1.768
H -3.279 3.748 2.060
H -3.478 2.304 3.074
H 0.583 1.119 1.154
H -0.221 1.746 -0.285
H 1.935 0.523 -0.726
H 1.373 1.409 -2.979
H 0.685 0.190 -4.089
H 2.191 -0.135 -3.192

Harmonic vibrations (cm^-1): 34, 44, 52, 59, 72, 86, 106, 140, 148, 163, 176, 202, 234, 264, 269, 293, 330, 363, 372, 393, 440, 451, 492, 534, 612, 633, 657, 683, 740, 769, 804, 841, 900, 908, 947, 970, 974, 975, 991, 1009, 1020, 1029, 1059, 1060, 1098, 1114, 1136, 1155, 1187, 1215, 1238, 1241, 1266, 1283, 1302, 1331, 1343, 1354, 1364, 1378, 1391, 1398, 1405, 1418, 1424, 1468, 1477, 1480, 1484, 1488, 1492, 1493, 1494, 1503, 1545, 1742, 1771, 2995, 3007, 3017, 3035, 3039, 3051, 3056, 3057, 3074, 3090, 3102, 3106, 3112, 3122, 3142, 3143, 3145, 3163, 3650
Zero-point energy: 182.8 kcal/mol
Entropy at 298.15 K (vibrations below 60 cm^-1 counted as 60): 563.5 J/(mol K)
Rotational constants (GHz): 1.051, 0.291, 0.259